**Calculated conformers (gas phase, atoms numbered as in the SMILES, hydrogens last, ±0.4 kJ/mol)**

C=C(CO/C=C\C(F)F)c1ccc([N+](=O)[O-])cc1

conformer	shape	relative energy (kJ/mol)
1	C1-C2-C3-O4 134°; C2-C3-O4-C5 -64°; C3-O4-C5-C6 143°; C5-C6-C7-F8 122°; C1-C2-C10-C11 148°	0.0
2	C1-C2-C3-O4 6°; C2-C3-O4-C5 78°; C3-O4-C5-C6 -170°; C5-C6-C7-F8 111°; C1-C2-C10-C11 144°	3.4
3	C1-C2-C3-O4 -128°; C2-C3-O4-C5 -173°; C3-O4-C5-C6 -176°; C5-C6-C7-F8 -124°; C1-C2-C10-C11 -149°	5.3
4	C1-C2-C3-O4 131°; C2-C3-O4-C5 168°; C3-O4-C5-C6 -144°; C5-C6-C7-F8 107°; C1-C2-C10-C11 -26°	5.7

CC(C)(C)c1c[nH]c(Cl)n1

conformer	shape	relative energy (kJ/mol)
1	C1-C2-C5-C6 -121°	0.0
2	C1-C2-C5-C6 -180°	9.1

CC(C)/C=C\[C@H](O)N(C)C

conformer	shape	relative energy (kJ/mol)
1	C1-C2-C4-C5 -125°; C4-C5-C6-O7 -138°; C5-C6-O7-H21 -170°; C5-C6-N8-C9 49°	0.0
2	C1-C2-C4-C5 -118°; C4-C5-C6-O7 -117°; C5-C6-O7-H21 -65°; C5-C6-N8-C9 -56°	3.6
3	C1-C2-C4-C5 -128°; C4-C5-C6-O7 -56°; C5-C6-O7-H21 -34°; C5-C6-N8-C9 -168°	3.9
4	C1-C2-C4-C5 -112°; C4-C5-C6-O7 -163°; C5-C6-O7-H21 58°; C5-C6-N8-C9 -174°	5.1
5	C1-C2-C4-C5 -115°; C4-C5-C6-O7 -116°; C5-C6-O7-H21 46°; C5-C6-N8-C9 -63°	10.5